**Effects of one substituent (computed, gas phase, 298.15 K, ±0.02 eV)**

Bond dissociation enthalpy

substituent: molecule, product, bond dissociation enthalpy (eV)
dimethylamino: CN(C)N(C(=O)O)C(=O)O, CN(C)[N]C(=O)O + O=[C]O, 3.545
tert-butyl: CC(C)(C)N(C(=O)O)C(=O)O, CC(C)(C)[N]C(=O)O + O=[C]O, 3.942
ethyl: CCN(C(=O)O)C(=O)O, CC[N]C(=O)O + O=[C]O, 4.444
propargyl: C#CCN(C(=O)O)C(=O)O, C#CC[N]C(=O)O + O=[C]O, 4.447
H: O=C(O)NC(=O)O, O=[C]O + [NH]C(=O)O, 4.658

substituent: molecule, product, bond dissociation enthalpy (eV)
propynyl: CC#CC(C#N)Cc1ccncc1, CC#C[C](C#N)Cc1ccncc1 + [H], 3.535
amino: N#CC(N)Cc1ccncc1, N#C[C](N)Cc1ccncc1 + [H], 3.610
carbamoyl: N#CC(Cc1ccncc1)C(N)=O, N#C[C](Cc1ccncc1)C(N)=O + [H], 3.817
cyclobutyl: N#CC(Cc1ccncc1)C1CCC1, N#C[C](Cc1ccncc1)C1CCC1 + [H], 3.893
H: N#CCCc1ccncc1, N#C[CH]Cc1ccncc1 + [H], 4.056

Deprotonation enthalpy

substituent: molecule, product, deprotonation enthalpy (eV)
methoxycarbonyl: COC(=O)CNC(=O)NCC(=O)O, COC(=O)CNC(=O)N[CH-]C(=O)O, 15.281
methylthio: CSCNC(=O)NCC(=O)O, CSCNC(=O)N[CH-]C(=O)O, 15.303
ethyl: CCCNC(=O)NCC(=O)O, CCCNC(=O)N[CH-]C(=O)O, 15.314
dimethylamino: CN(C)CNC(=O)NCC(=O)O, CN(C)CNC(=O)N[CH-]C(=O)O, 15.385
aminomethyl: NCCNC(=O)NCC(=O)O, NCCNC(=O)N[CH-]C(=O)O, 15.701